# Conformers of C=C(C)[C@@H]1C[C@@H]1/C=C/CC(C)=O, computed (isolated molecules, atoms numbered as in the SMILES, hydrogens last, ±0.4 kJ/mol)

conformer	shape	energy above the lowest (kJ/mol)
1	C1-C2-C4-C5 -24°; C5-C6-C7-C8 147°; C7-C8-C9-C10 -110°; C8-C9-C10-C11 84°	0.00
2	C1-C2-C4-C5 -28°; C5-C6-C7-C8 150°; C7-C8-C9-C10 -120°; C8-C9-C10-C11 -178°	1.61
3	C1-C2-C4-C5 -26°; C5-C6-C7-C8 150°; C7-C8-C9-C10 132°; C8-C9-C10-C11 -164°	2.35
4	C1-C2-C4-C5 -25°; C5-C6-C7-C8 145°; C7-C8-C9-C10 106°; C8-C9-C10-C11 70°	4.02
5	C1-C2-C4-C5 -17°; C5-C6-C7-C8 79°; C7-C8-C9-C10 -115°; C8-C9-C10-C11 82°	14.72